Computed positions (Å), a relaxed molecule. Atoms in the order of the SMILES, hydrogens last

Positions:
C1 1.616 0.426 -2.843
C2 0.407 0.813 -2.050
O3 -0.487 1.521 -2.419
O4 0.445 0.250 -0.812
C5 -0.739 0.409 -0.014
C6 -0.591 1.562 0.941
B7 0.668 1.500 1.899
O8 0.591 2.171 3.081
O9 1.827 0.853 1.594
O10 -0.842 -0.780 0.744
C11 -1.272 -1.873 0.058
C12 -1.333 -3.066 0.958
O13 -1.554 -1.848 -1.109
H14 1.600 0.943 -3.795
H15 1.609 -0.652 -3.001
H16 2.520 0.677 -2.293
H17 -1.585 0.500 -0.688
H18 -1.503 1.641 1.535
H19 -0.538 2.475 0.342
H20 1.413 2.111 3.573
H21 1.775 0.417 0.739
H22 -0.339 -3.277 1.346
H23 -1.979 -2.853 1.807
H24 -1.707 -3.919 0.402

Bonds of each atom but hydrogen, with their lengths:
C1: C2 1.497, H14 1.083, H15 1.090, H16 1.088
C2: C1 1.497, O3 1.199, O4 1.361
O3: C2 1.199
O4: C2 1.361, C5 1.437
C5: O4 1.437, C6 1.504, O10 1.414, H17 1.085
C6: C5 1.504, B7 1.583, H18 1.091, H19 1.093
B7: C6 1.583, O8 1.361, O9 1.362
O8: B7 1.361, H20 0.960
O9: B7 1.362, H21 0.961
O10: C5 1.414, C11 1.360
C11: O10 1.360, C12 1.496, O13 1.201
C12: C11 1.496, H22 1.088, H23 1.088, H24 1.085
O13: C11 1.201

Double bonds: C2=O3, C11=O13

SMILES: CC(=O)OC(CB(O)O)OC(C)=O